Bond dissociation enthalpies, computed (gas phase, 298.15 K, machine-learned potential, ±0.02 eV):

CSC1COC(C=O)C1

bond,radicals formed,bond dissociation enthalpy (eV)
C-S,methyl radical ([CH3]) + O=CC1CC([S])CO1,3.275
C-S,C[S] + O=CC1C[CH]CO1,3.158
C-C,CSC1C[CH]OC1 + formyl radical ([CH]=O),3.450
C-H,[CH2]SC1COC(C=O)C1 + hydrogen atom ([H]),4.117
C-H,CS[C]1COC(C=O)C1 + hydrogen atom ([H]),4.064
C-H,CSC1[CH]OC(C=O)C1 + hydrogen atom ([H]),4.061
C-H,CSC1CO[C](C=O)C1 + hydrogen atom ([H]),3.495
C-H,CSC1COC([C]=O)C1 + hydrogen atom ([H]),3.976
C-H,CSC1[CH]C(C=O)OC1 + hydrogen atom ([H]),4.276

CSCOCC(C)(C)C

bond,radicals formed,bond dissociation enthalpy (eV)
C-S,methyl radical ([CH3]) + CC(C)(C)COC[S],3.221
C-S,C[S] + [CH2]OCC(C)(C)C,3.095
C-O,[CH2]SC + CC(C)(C)C[O],3.427
C-O,CSC[O] + [CH2]C(C)(C)C,3.751
C-C,[CH2]OCSC + tert-butyl radical (C[C](C)C),3.715
C-C,CSCOC[C](C)C + methyl radical ([CH3]),3.839
C-H,[CH2]SCOCC(C)(C)C + hydrogen atom ([H]),4.101
C-H,CS[CH]OCC(C)(C)C + hydrogen atom ([H]),4.050
C-H,CSCO[CH]C(C)(C)C + hydrogen atom ([H]),4.181
C-H,[CH2]C(C)(C)COCSC + hydrogen atom ([H]),4.446

O=Cc1ccc(C(=O)O)[nH]1

bond,radicals formed,bond dissociation enthalpy (eV)
C-C,formyl radical ([CH]=O) + O=C(O)c1cc[c][nH]1,4.691
C-C,O=Cc1cc[c][nH]1 + O=[C]O,4.973
C-O,O=[C]c1ccc(C=O)[nH]1 + hydroxyl radical ([OH]),4.786
C-H,O=[C]c1ccc(C(=O)O)[nH]1 + hydrogen atom ([H]),4.004
C-H,O=Cc1[c]cc(C(=O)O)[nH]1 + hydrogen atom ([H]),5.202
C-H,O=Cc1c[c]c(C(=O)O)[nH]1 + hydrogen atom ([H]),5.227
O-H,[O]C(=O)c1ccc(C=O)[nH]1 + hydrogen atom ([H]),4.850
N-H,O=CC1=CC=C(C(=O)O)[N]1 + hydrogen atom ([H]),4.474

N#CC(Cl)NC(=O)c1ccccc1

bond,radicals formed,bond dissociation enthalpy (eV)
C-C,[C]#N + O=C(N[CH]Cl)c1ccccc1,4.625
C-Cl,N#C[CH]NC(=O)c1ccccc1 + chlorine atom ([Cl]),2.791
C-N,N#C[CH]Cl + [NH]C(=O)c1ccccc1,3.603
C-N,N#CC([NH])Cl + O=[C]c1ccccc1,4.238
C-C,N#CC(Cl)N[C]=O + phenyl radical ([c]1ccccc1),4.496
C-H,N#C[C](Cl)NC(=O)c1ccccc1 + hydrogen atom ([H]),3.850
N-H,N#CC(Cl)[N]C(=O)c1ccccc1 + hydrogen atom ([H]),4.730
C-H,N#CC(Cl)NC(=O)c1[c]cccc1 + hydrogen atom ([H]),4.801
C-H,N#CC(Cl)NC(=O)c1c[c]ccc1 + hydrogen atom ([H]),4.909
C-H,N#CC(Cl)NC(=O)c1cc[c]cc1 + hydrogen atom ([H]),4.907